# Bonds broken and formed, calculated (gas phase, 298.15 K, bond dissociation enthalpies in kcal/mol, from a machine-learned potential, ±0.5 kcal/mol)

Sc1ccc(Cl)o1 + CCl → C + Sc1oc(Cl)cc1Cl
Broken: H-C in Sc1ccc(Cl)o1 120.3, C-Cl in CCl 83.6
Formed: H-C in C 104.7, C-Cl in Sc1oc(Cl)cc1Cl 99.7
ΔH = 203.9 - 204.4 = -0.5 kcal/mol